# Calculated enthalpies of homolysis (gas phase, 298.15 K, from a machine-learned potential, ±2 kJ/mol)

## Cc1ccc(COCOC(F)(F)F)cc1

bond	radicals formed	enthalpy of homolysis (kJ/mol)
C-O	[CH2]c1ccc(C)cc1 + [O]COC(F)(F)F	309
C-H	Cc1ccc([CH]OCOC(F)(F)F)cc1 + [H]	364
C-H	[CH2]c1ccc(COCOC(F)(F)F)cc1 + [H]	377
C-O	Cc1ccc(C[O])cc1 + [CH2]OC(F)(F)F	382
C-H	Cc1ccc(CO[CH]OC(F)(F)F)cc1 + [H]	415
C-O	[CH2]OCc1ccc(C)cc1 + [O]C(F)(F)F	421
C-C	Cc1cc[c]cc1 + [CH2]OCOC(F)(F)F	427
C-O	Cc1ccc(COC[O])cc1 + F[C](F)F	428
C-C	[CH3] + FC(F)(F)OCOCc1cc[c]cc1	434
C-H	Cc1[c]cc(COCOC(F)(F)F)cc1 + [H]	471
C-H	Cc1c[c]c(COCOC(F)(F)F)cc1 + [H]	473
C-F	Cc1ccc(COCO[C](F)F)cc1 + [F]	534

## NC(=O)CC=CCc1ccccc1

bond	radicals formed	enthalpy of homolysis (kJ/mol)
C-C	N[C]=O + [CH2]C=CCc1ccccc1	309
C-H	NC(=O)[CH]C=CCc1ccccc1 + [H]	346
C-H	NC(=O)CC=C[CH]c1ccccc1 + [H]	350
C-C	[CH2]C=CCC(N)=O + [c]1ccccc1	371
C-C	[CH]=CCC(N)=O + [CH2]c1ccccc1	378
C-C	[CH2]C(N)=O + [CH]=CCc1ccccc1	414
C-N	[NH2] + O=[C]CC=CCc1ccccc1	416
C-H	NC(=O)C[C]=CCc1ccccc1 + [H]	455
C-H	NC(=O)CC=[C]Cc1ccccc1 + [H]	455
C-H	NC(=O)CC=CCc1[c]cccc1 + [H]	470
C-H	NC(=O)CC=CCc1c[c]ccc1 + [H]	471
C-H	NC(=O)CC=CCc1cc[c]cc1 + [H]	473
N-H	[NH]C(=O)CC=CCc1ccccc1 + [H]	474

## O=CC1NCCCCC1OC(=O)c1ncon1

bond	radicals formed	enthalpy of homolysis (kJ/mol)
C-H	O=C[C]1NCCCCC1OC(=O)c1ncon1 + [H]	308
C-C	[CH]=O + O=C(OC1[CH]NCCCC1)c1ncon1	310
C-O	O=CC1[CH]CCCCN1 + [O]C(=O)c1ncon1	382
C-H	O=[C]C1NCCCCC1OC(=O)c1ncon1 + [H]	382
C-H	O=CC1N[CH]CCCC1OC(=O)c1ncon1 + [H]	385
C-H	O=CC1NCCC[CH]C1OC(=O)c1ncon1 + [H]	410
C-H	O=CC1NCC[CH]CC1OC(=O)c1ncon1 + [H]	410
C-H	O=CC1NCCCC[C]1OC(=O)c1ncon1 + [H]	413
N-H	O=CC1[N]CCCCC1OC(=O)c1ncon1 + [H]	416
C-H	O=CC1NC[CH]CCC1OC(=O)c1ncon1 + [H]	417
C-O	[O]C1CCCCNC1C=O + O=[C]c1ncon1	419
C-C	O=[C]OC1CCCCNC1C=O + [c]1ncon1	448
C-H	O=CC1NCCCCC1OC(=O)c1n[c]on1 + [H]	502

## O=[N+]([O-])c1cccc(OCCc2ccccc2)c1

bond	radicals formed	enthalpy of homolysis (kJ/mol)
C-O	[O]c1cccc([N+](=O)[O-])c1 + [CH2]Cc1ccccc1	299
C-N	O=[N+][O-] + [c]1cccc(OCCc2ccccc2)c1	309
C-C	[CH2]Oc1cccc([N+](=O)[O-])c1 + [CH2]c1ccccc1	323
C-H	O=[N+]([O-])c1cccc(OC[CH]c2ccccc2)c1 + [H]	379
C-H	O=[N+]([O-])c1cccc(O[CH]Cc2ccccc2)c1 + [H]	407
C-O	O=[N+]([O-])c1c[c]ccc1 + [O]CCc1ccccc1	432
C-C	[CH2]COc1cccc([N+](=O)[O-])c1 + [c]1ccccc1	435
C-H	O=[N+]([O-])c1cccc(OCCc2[c]cccc2)c1 + [H]	471
C-H	O=[N+]([O-])c1cccc(OCCc2c[c]ccc2)c1 + [H]	472
C-H	O=[N+]([O-])c1cccc(OCCc2cc[c]cc2)c1 + [H]	473
C-H	O=[N+]([O-])c1c[c]cc(OCCc2ccccc2)c1 + [H]	474
C-H	O=[N+]([O-])c1cc[c]c(OCCc2ccccc2)c1 + [H]	476
C-H	O=[N+]([O-])c1[c]c(OCCc2ccccc2)ccc1 + [H]	476
C-H	O=[N+]([O-])c1[c]ccc(OCCc2ccccc2)c1 + [H]	487

## O=C1CC(C2CC2)C(=O)O1

bond	radicals formed	enthalpy of homolysis (kJ/mol)
C-H	O=C1C[C](C2CC2)C(=O)O1 + [H]	361
C-C	O=C1[CH]CC(=O)O1 + [CH]1CC1	388
C-H	O=C1[CH]C(C2CC2)C(=O)O1 + [H]	398
C-H	O=C1CC([C]2CC2)C(=O)O1 + [H]	443
C-H	O=C1CC(C2[CH]C2)C(=O)O1 + [H]	456

## CSC1CN1C(F)F

bond	radicals formed	enthalpy of homolysis (kJ/mol)
C-S	[CH3] + FC(F)N1CC1[S]	310
C-S	C[S] + FC(F)N1[CH]C1	334
C-N	CSC1C[N]1 + F[CH]F	375
C-H	[CH2]SC1CN1C(F)F + [H]	399
C-H	CS[C]1CN1C(F)F + [H]	420
C-H	CSC1CN1[C](F)F + [H]	422
C-H	CSC1[CH]N1C(F)F + [H]	445
C-F	CSC1CN1[CH]F + [F]	505

## OB(O)c1n[nH]c2c1CCCC2

bond	radicals formed	enthalpy of homolysis (kJ/mol)
C-H	OB(O)c1n[nH]c2c1CCC[CH]2 + [H]	364
C-H	OB(O)c1n[nH]c2c1[CH]CCC2 + [H]	373
C-H	OB(O)c1n[nH]c2c1C[CH]CC2 + [H]	414
C-H	OB(O)c1n[nH]c2c1CC[CH]C2 + [H]	415
N-H	OB(O)C1=N[N]C2=C1CCCC2 + [H]	434
O-H	[O]B(O)c1n[nH]c2c1CCCC2 + [H]	499
C-B	O[B]O + [c]1n[nH]c2c1CCCC2	529
B-O	[OH] + O[B]c1n[nH]c2c1CCCC2	637

## C=CC(OCC=CCF)c1ccncc1

bond	radicals formed	enthalpy of homolysis (kJ/mol)
C-O	C=C[CH]c1ccncc1 + [O]CC=CCF	270
C-O	C=CC([O])c1ccncc1 + [CH2]C=CCF	304
C-H	C=C[C](OCC=CCF)c1ccncc1 + [H]	320
C-H	C=CC(O[CH]C=CCF)c1ccncc1 + [H]	340
C-C	C=C[CH]OCC=CCF + [c]1ccncc1	351
C-H	C=CC(OCC=C[CH]F)c1ccncc1 + [H]	354
C-C	[CH]=C + FCC=CCO[CH]c1ccncc1	357
C-F	[CH2]C=CCOC(C=C)c1ccncc1 + [F]	407
C-C	[CH2]OC(C=C)c1ccncc1 + [CH]=CCF	413
C-C	[CH]=CCOC(C=C)c1ccncc1 + [CH2]F	429
C-H	C=CC(OCC=CCF)c1c[c]ncc1 + [H]	448
C-H	C=CC(OC[C]=CCF)c1ccncc1 + [H]	459
C-H	C=CC(OCC=[C]CF)c1ccncc1 + [H]	461
C-H	C=[C]C(OCC=CCF)c1ccncc1 + [H]	461
C-H	[CH]=CC(OCC=CCF)c1ccncc1 + [H]	468
C-H	C=CC(OCC=CCF)c1[c]cncc1 + [H]	473